## Effects of one substituent, calculated (gas phase)

### Length of the C-C bond

substituent: molecule; length of the C-C bond (Å)
amino: NC=C=CCc1ccc(N)cc1; 1.510
isopropyl: CC(C)C=C=CCc1ccc(N)cc1; 1.516
methylsulfonyl: CS(=O)(=O)C=C=CCc1ccc(N)cc1; 1.512
H: C=C=CCc1ccc(N)cc1; 1.508
4-fluorophenyl: Nc1ccc(CC=C=Cc2ccc(F)cc2)cc1; 1.511
acetyl: CC(=O)C=C=CCc1ccc(N)cc1; 1.513

methylsulfonyl: CN(CS)C(=O)CS(C)(=O)=O; 1.514
acetoxy: CC(=O)OCC(=O)N(C)CS; 1.526
bromo: CN(CS)C(=O)CBr; 1.511
cyclopropyl: CN(CS)C(=O)CC1CC1; 1.518
vinyl: C=CCC(=O)N(C)CS; 1.513
fluoro: CN(CS)C(=O)CF; 1.518
methyl: CCC(=O)N(C)CS; 1.515
acetamido: CC(=O)NCC(=O)N(C)CS; 1.517
benzyl: CN(CS)C(=O)CCc1ccccc1; 1.519
cyanomethyl: CN(CS)C(=O)CCC#N; 1.517
acetyl: CC(=O)CC(=O)N(C)CS; 1.520
phenyl: CN(CS)C(=O)Cc1ccccc1; 1.515
hydroxymethyl: CN(CS)C(=O)CCO; 1.514
carbamoyl: CN(CS)C(=O)CC(N)=O; 1.517
dimethylamino: CN(C)CC(=O)N(C)CS; 1.522
trifluoromethyl: CN(CS)C(=O)CC(F)(F)F; 1.520
carboxy: CN(CS)C(=O)CC(=O)O; 1.514
H: CC(=O)N(C)CS; 1.508
amino: CN(CS)C(=O)CN; 1.527
aminomethyl: CN(CS)C(=O)CCN; 1.515

### Length of the C:N bond

substituent: molecule; length of the C:N bond (Å)
carboxy: CC(=O)Oc1cc(C(=O)O)on1; 1.311
methoxycarbonyl: COC(=O)c1cc(OC(C)=O)no1; 1.309
acetamido: CC(=O)Nc1cc(OC(C)=O)no1; 1.307
acetoxy: CC(=O)Oc1cc(OC(C)=O)on1; 1.304
methoxy: COc1cc(OC(C)=O)no1; 1.306
H: CC(=O)Oc1ccon1; 1.308
bromo: CC(=O)Oc1cc(Br)on1; 1.309
difluoromethyl: CC(=O)Oc1cc(C(F)F)on1; 1.306
vinyl: C=Cc1cc(OC(C)=O)no1; 1.306
benzyl: CC(=O)Oc1cc(Cc2ccccc2)on1; 1.304
isopropyl: CC(=O)Oc1cc(C(C)C)on1; 1.304
cyclopropyl: CC(=O)Oc1cc(C2CC2)on1; 1.307
ethynyl: C#Cc1cc(OC(C)=O)no1; 1.309